Proton affinities (computed, isolated molecules, 298.15 K, ±0.4 kcal/mol)

**COn1cccc1**

{"ion_formed": "C[OH+]n1cccc1", "atom": "O", "proton_affinity_kcal_per_mol": 175.7}

**CC(=O)CC#N**

{"ion_formed": "CC(=O)CC#[NH+]", "atom": "N", "proton_affinity_kcal_per_mol": 188.0}
{"ion_formed": "CC(=[OH+])CC#N", "atom": "O", "proton_affinity_kcal_per_mol": 183.8}